## Effects of one substituent (calculated, gas phase, 298.15 K, ±2 kJ/mol)

### Bond dissociation enthalpy

{"substituent": "aminomethyl", "molecule": "NCCNC(=O)c1ccccc1", "product": "NCCNC(=O)c1c[c]ccc1 + [H]", "bond_dissociation_enthalpy_kj_per_mol": 471}
{"substituent": "acetyl", "molecule": "CC(=O)CNC(=O)c1ccccc1", "product": "CC(=O)CNC(=O)c1c[c]ccc1 + [H]", "bond_dissociation_enthalpy_kj_per_mol": 472}
{"substituent": "dimethylamino", "molecule": "CN(C)CNC(=O)c1ccccc1", "product": "CN(C)CNC(=O)c1c[c]ccc1 + [H]", "bond_dissociation_enthalpy_kj_per_mol": 472}
{"substituent": "vinyl", "molecule": "C=CCNC(=O)c1ccccc1", "product": "C=CCNC(=O)c1c[c]ccc1 + [H]", "bond_dissociation_enthalpy_kj_per_mol": 472}
{"substituent": "phenyl", "molecule": "O=C(NCc1ccccc1)c1ccccc1", "product": "O=C(NCc1ccccc1)c1c[c]ccc1 + [H]", "bond_dissociation_enthalpy_kj_per_mol": 472}
{"substituent": "methoxy", "molecule": "COCNC(=O)c1ccccc1", "product": "COCNC(=O)c1c[c]ccc1 + [H]", "bond_dissociation_enthalpy_kj_per_mol": 472}
{"substituent": "acetoxy", "molecule": "CC(=O)OCNC(=O)c1ccccc1", "product": "CC(=O)OCNC(=O)c1c[c]ccc1 + [H]", "bond_dissociation_enthalpy_kj_per_mol": 472}
{"substituent": "carbamoyl", "molecule": "NC(=O)CNC(=O)c1ccccc1", "product": "NC(=O)CNC(=O)c1c[c]ccc1 + [H]", "bond_dissociation_enthalpy_kj_per_mol": 473}
{"substituent": "bromo", "molecule": "O=C(NCBr)c1ccccc1", "product": "O=C(NCBr)c1c[c]ccc1 + [H]", "bond_dissociation_enthalpy_kj_per_mol": 473}
{"substituent": "hydroxymethyl", "molecule": "O=C(NCCO)c1ccccc1", "product": "O=C(NCCO)c1c[c]ccc1 + [H]", "bond_dissociation_enthalpy_kj_per_mol": 473}
{"substituent": "methylsulfonyl", "molecule": "CS(=O)(=O)CNC(=O)c1ccccc1", "product": "CS(=O)(=O)CNC(=O)c1c[c]ccc1 + [H]", "bond_dissociation_enthalpy_kj_per_mol": 473}
{"substituent": "nitro", "molecule": "O=C(NC[N+](=O)[O-])c1ccccc1", "product": "O=C(NC[N+](=O)[O-])c1c[c]ccc1 + [H]", "bond_dissociation_enthalpy_kj_per_mol": 473}

{"substituent": "trimethylsilyl", "molecule": "CC(=O)OC(CC1CC1)[Si](C)(C)C", "product": "CC(=O)O[CH][Si](C)(C)C + [CH2]C1CC1", "bond_dissociation_enthalpy_kj_per_mol": 339}
{"substituent": "dimethylamino", "molecule": "CC(=O)OC(CC1CC1)N(C)C", "product": "CC(=O)O[CH]N(C)C + [CH2]C1CC1", "bond_dissociation_enthalpy_kj_per_mol": 354}
{"substituent": "chloromethyl", "molecule": "CC(=O)OC(CCl)CC1CC1", "product": "CC(=O)O[CH]CCl + [CH2]C1CC1", "bond_dissociation_enthalpy_kj_per_mol": 359}
{"substituent": "mercapto", "molecule": "CC(=O)OC(S)CC1CC1", "product": "CC(=O)O[CH]S + [CH2]C1CC1", "bond_dissociation_enthalpy_kj_per_mol": 359}
{"substituent": "H", "molecule": "CC(=O)OCCC1CC1", "product": "[CH2]OC(C)=O + [CH2]C1CC1", "bond_dissociation_enthalpy_kj_per_mol": 363}
{"substituent": "carboxymethyl", "molecule": "CC(=O)OC(CC(=O)O)CC1CC1", "product": "CC(=O)O[CH]CC(=O)O + [CH2]C1CC1", "bond_dissociation_enthalpy_kj_per_mol": 368}
{"substituent": "trifluoromethyl", "molecule": "CC(=O)OC(CC1CC1)C(F)(F)F", "product": "CC(=O)O[CH]C(F)(F)F + [CH2]C1CC1", "bond_dissociation_enthalpy_kj_per_mol": 373}
{"substituent": "nitro", "molecule": "CC(=O)OC(CC1CC1)[N+](=O)[O-]", "product": "CC(=O)O[CH][N+](=O)[O-] + [CH2]C1CC1", "bond_dissociation_enthalpy_kj_per_mol": 379}

### Deprotonation enthalpy

{"substituent": "carboxy", "molecule": "NC(C(=O)OCC(=O)O)C(F)(F)F", "product": "N[C-](C(=O)OCC(=O)O)C(F)(F)F", "deprotonation_enthalpy_kj_per_mol": 1403}
{"substituent": "cyano", "molecule": "N#CCOC(=O)C(N)C(F)(F)F", "product": "N#CCOC(=O)[C-](N)C(F)(F)F", "deprotonation_enthalpy_kj_per_mol": 1433}
{"substituent": "formyl", "molecule": "NC(C(=O)OCC=O)C(F)(F)F", "product": "N[C-](C(=O)OCC=O)C(F)(F)F", "deprotonation_enthalpy_kj_per_mol": 1444}
{"substituent": "trifluoromethyl", "molecule": "NC(C(=O)OCC(F)(F)F)C(F)(F)F", "product": "N[C-](C(=O)OCC(F)(F)F)C(F)(F)F", "deprotonation_enthalpy_kj_per_mol": 1445}
{"substituent": "acetoxy", "molecule": "CC(=O)OCOC(=O)C(N)C(F)(F)F", "product": "CC(=O)OCOC(=O)[C-](N)C(F)(F)F", "deprotonation_enthalpy_kj_per_mol": 1455}
{"substituent": "methylthio", "molecule": "CSCOC(=O)C(N)C(F)(F)F", "product": "CSCOC(=O)[C-](N)C(F)(F)F", "deprotonation_enthalpy_kj_per_mol": 1463}
{"substituent": "methoxy", "molecule": "COCOC(=O)C(N)C(F)(F)F", "product": "COCOC(=O)[C-](N)C(F)(F)F", "deprotonation_enthalpy_kj_per_mol": 1471}
{"substituent": "benzyl", "molecule": "NC(C(=O)OCCc1ccccc1)C(F)(F)F", "product": "N[C-](C(=O)OCCc1ccccc1)C(F)(F)F", "deprotonation_enthalpy_kj_per_mol": 1472}
{"substituent": "aminomethyl", "molecule": "NCCOC(=O)C(N)C(F)(F)F", "product": "NCCOC(=O)[C-](N)C(F)(F)F", "deprotonation_enthalpy_kj_per_mol": 1474}
{"substituent": "tert-butyl", "molecule": "CC(C)(C)COC(=O)C(N)C(F)(F)F", "product": "CC(C)(C)COC(=O)[C-](N)C(F)(F)F", "deprotonation_enthalpy_kj_per_mol": 1479}
{"substituent": "amino", "molecule": "NCOC(=O)C(N)C(F)(F)F", "product": "NCOC(=O)[C-](N)C(F)(F)F", "deprotonation_enthalpy_kj_per_mol": 1480}
{"substituent": "cyclopropyl", "molecule": "NC(C(=O)OCC1CC1)C(F)(F)F", "product": "N[C-](C(=O)OCC1CC1)C(F)(F)F", "deprotonation_enthalpy_kj_per_mol": 1482}